Geometry, calculated (gas phase, Å, at the energy minimum)

35
C10H18F2N2O3
O 3.7501 -2.3176 -0.8005
H -1.2215 2.1996 -0.7122
H -0.9981 -0.9200 2.6125
C -1.5929 1.0100 0.8913
H 0.5109 2.3885 1.7471
H -3.5931 0.4986 0.3778
H -0.6133 -1.7306 1.0987
N -0.0596 0.4232 -1.4115
H 2.3554 -0.6735 0.7545
C -0.1787 0.4114 1.1204
H 1.2592 1.3564 -0.1722
C 0.5084 1.3618 2.1018
C -2.4173 -0.2175 -1.2563
O 2.5997 -0.4347 -1.2827
F -0.1068 1.3306 3.3157
H 4.9528 -1.6521 -2.6357
C -1.0142 -0.6641 -1.6318
H 0.6747 -1.2703 2.2081
H -0.7451 -1.5789 -1.0901
C -2.6032 0.0591 0.2305
H 0.6091 0.4528 -2.1678
C -0.2830 -0.9625 1.7929
C 1.7497 -0.6920 -0.1464
H -3.1381 -0.9789 -1.5631
F 1.8011 0.9778 2.3280
H -2.6410 0.6820 -1.8331
H -2.3505 2.8181 0.3075
H -2.6129 -0.8850 0.7786
H -0.9937 -0.9166 -2.6920
H 1.3121 -1.6821 -0.2590
O 4.2716 -0.9787 -2.5396
N -1.4698 2.3237 0.2624
C 3.5532 -1.3383 -1.4680
H -1.9786 1.1852 1.8987
C 0.7032 0.4147 -0.1646

Structure: C[C@]1(C(F)F)[C@@H](N)CCCN[C@@H]1COC(=O)O